Conformers (calculated, isolated molecules, atoms numbered as in the SMILES, hydrogens last, from a machine-learned potential, ±0.4 kJ/mol)

C=C[C@H](OC(=O)CC=O)c1ccc(OC)cc1:

conformer: shape | energy above the lowest (kJ/mol)
1: C1-C2-C3-O4 1°; C2-C3-O4-C5 155°; C3-O4-C5-O6 -3°; O4-C5-C7-C8 174°; C5-C7-C8-O9 -136° | 0.00
2: C1-C2-C3-O4 1°; C2-C3-O4-C5 153°; C3-O4-C5-O6 -2°; O4-C5-C7-C8 -130°; C5-C7-C8-O9 143° | 0.29
3: C1-C2-C3-O4 3°; C2-C3-O4-C5 153°; C3-O4-C5-O6 -3°; O4-C5-C7-C8 39°; C5-C7-C8-O9 -129° | 2.40
4: C1-C2-C3-O4 -121°; C2-C3-O4-C5 160°; C3-O4-C5-O6 -4°; O4-C5-C7-C8 166°; C5-C7-C8-O9 -139° | 2.91
5: C1-C2-C3-O4 -121°; C2-C3-O4-C5 160°; C3-O4-C5-O6 -4°; O4-C5-C7-C8 166°; C5-C7-C8-O9 -138° | 3.74

C=C[C@H](OC(=O)CCC#N)c1ccc(N)cc1:

1: C1-C2-C3-O4 1°; C2-C3-O4-C5 153°; C3-O4-C5-O6 -4°; O4-C5-C7-C8 -163°; C5-C7-C8-C9 70° | 0.00
2: C1-C2-C3-O4 0°; C2-C3-O4-C5 155°; C3-O4-C5-O6 -4°; O4-C5-C7-C8 163°; C5-C7-C8-C9 -71° | 0.06
3: C1-C2-C3-O4 136°; C2-C3-O4-C5 156°; C3-O4-C5-O6 -4°; O4-C5-C7-C8 160°; C5-C7-C8-C9 -70° | 0.96
4: C1-C2-C3-O4 130°; C2-C3-O4-C5 158°; C3-O4-C5-O6 -5°; O4-C5-C7-C8 -9°; C5-C7-C8-C9 -66° | 1.78
5: C1-C2-C3-O4 0°; C2-C3-O4-C5 155°; C3-O4-C5-O6 -7°; O4-C5-C7-C8 -90°; C5-C7-C8-C9 179° | 2.41

C=C[C@H](OC(=O)CCC(=O)O)C(=C)C:

1: C1-C2-C3-O4 -117°; C2-C3-O4-C5 97°; C3-O4-C5-O6 1°; O4-C5-C7-C8 -153°; C5-C7-C8-C9 65° | 0.00
2: C1-C2-C3-O4 -129°; C2-C3-O4-C5 149°; C3-O4-C5-O6 -2°; O4-C5-C7-C8 168°; C5-C7-C8-C9 -67° | 2.90
3: C1-C2-C3-O4 1°; C2-C3-O4-C5 151°; C3-O4-C5-O6 0°; O4-C5-C7-C8 23°; C5-C7-C8-C9 61° | 4.54
4: C1-C2-C3-O4 4°; C2-C3-O4-C5 124°; C3-O4-C5-O6 2°; O4-C5-C7-C8 -177°; C5-C7-C8-C9 -179° | 7.13
5: C1-C2-C3-O4 -123°; C2-C3-O4-C5 129°; C3-O4-C5-O6 1°; O4-C5-C7-C8 -172°; C5-C7-C8-C9 60° | 7.32

C=C[C@H](OC(=O)CCC(=O)O)N(C)C:

1: C1-C2-C3-O4 -11°; C2-C3-O4-C5 95°; C3-O4-C5-O6 -1°; O4-C5-C7-C8 157°; C5-C7-C8-C9 -66° | 0.00
2: C1-C2-C3-O4 -7°; C2-C3-O4-C5 133°; C3-O4-C5-O6 -3°; O4-C5-C7-C8 -15°; C5-C7-C8-C9 -63° | 2.90
3: C1-C2-C3-O4 -7°; C2-C3-O4-C5 111°; C3-O4-C5-O6 -1°; O4-C5-C7-C8 -16°; C5-C7-C8-C9 70° | 3.42
4: C1-C2-C3-O4 145°; C2-C3-O4-C5 82°; C3-O4-C5-O6 -3°; O4-C5-C7-C8 -11°; C5-C7-C8-C9 -57° | 11.47
5: C1-C2-C3-O4 -126°; C2-C3-O4-C5 88°; C3-O4-C5-O6 2°; O4-C5-C7-C8 166°; C5-C7-C8-C9 -67° | 16.30

C=C[C@H](OC(=O)CCC(=O)O)c1ccc(C)cc1:

1: C1-C2-C3-O4 -122°; C2-C3-O4-C5 159°; C3-O4-C5-O6 -3°; O4-C5-C7-C8 163°; C5-C7-C8-C9 -67° | 0.00
2: C1-C2-C3-O4 0°; C2-C3-O4-C5 161°; C3-O4-C5-O6 -12°; O4-C5-C7-C8 -143°; C5-C7-C8-C9 53° | 2.11
3: C1-C2-C3-O4 131°; C2-C3-O4-C5 153°; C3-O4-C5-O6 -6°; O4-C5-C7-C8 -39°; C5-C7-C8-C9 75° | 3.06
4: C1-C2-C3-O4 124°; C2-C3-O4-C5 82°; C3-O4-C5-O6 0°; O4-C5-C7-C8 -172°; C5-C7-C8-C9 -179° | 3.28
5: C1-C2-C3-O4 -1°; C2-C3-O4-C5 156°; C3-O4-C5-O6 -7°; O4-C5-C7-C8 -82°; C5-C7-C8-C9 177° | 3.95

C=C[C@H](OC(=O)CCC(=O)O)c1cccs1:

1: C1-C2-C3-O4 0°; C2-C3-O4-C5 150°; C3-O4-C5-O6 -2°; O4-C5-C7-C8 167°; C5-C7-C8-C9 -68° | 0.00
2: C1-C2-C3-O4 4°; C2-C3-O4-C5 153°; C3-O4-C5-O6 0°; O4-C5-C7-C8 22°; C5-C7-C8-C9 60° | 1.69
3: C1-C2-C3-O4 -115°; C2-C3-O4-C5 85°; C3-O4-C5-O6 4°; O4-C5-C7-C8 167°; C5-C7-C8-C9 -68° | 2.86
4: C1-C2-C3-O4 3°; C2-C3-O4-C5 161°; C3-O4-C5-O6 -11°; O4-C5-C7-C8 -142°; C5-C7-C8-C9 54° | 3.48
5: C1-C2-C3-O4 2°; C2-C3-O4-C5 127°; C3-O4-C5-O6 -12°; O4-C5-C7-C8 -31°; C5-C7-C8-C9 -53° | 3.78